**Heats of reaction, calculated (gas phase, 298.15 K, ±3 kJ/mol)**

reaction	reaction enthalpy (kJ/mol)
CC#CCBC(F)F + methane, C = C#CCBC(F)F + ethane, CC	27.9
CC#CCBC(F)F + hydrogen, [H][H] = CC=CCBC(F)F	-174.7
CC#CCBCC#N + methane, C = C#CCBCC#N + ethane, CC	36.6
CC#CCBCC#N + hydrogen, [H][H] = CC=CCBCC#N	-160.6
CC#CCB[Si](C)(C)C + hydrogen, [H][H] = CC=CCB[Si](C)(C)C	-172.8
CC#CCB[Si](C)(C)C + chlorine, ClCl = CC#CC(Cl)B[Si](C)(C)C + hydrogen chloride, Cl	-116.2
CC(=O)BCF + hydroxylamine, NO = CC(BCF)=NO + water, O	-78.5
CC(=O)BCF + chlorine, ClCl = O=C(BCF)CCl + hydrogen chloride, Cl	-111.7
CC(=O)BCc1ccc(F)cc1 + chlorine, ClCl = CC(=O)BC(Cl)c1ccc(F)cc1 + hydrogen chloride, Cl	-122.8
CC(=O)BCc1ccc(F)cc1 + methane, C = CBC(C)=O + Cc1ccc(F)cc1	7.9
CC(=O)BCc1ccco1 + chlorine, ClCl = CC(=O)BCc1cc(Cl)co1 + hydrogen chloride, Cl	-104.3
CC(=O)BCc1ccco1 + water, O = CC(O)(O)BCc1ccco1	-23.7
CC(=O)CBC(F)F + methylamine, CN = CN=C(C)CBC(F)F + water, O	1.6
CC(=O)CBCCl + chlorine, ClCl = CC(=O)C(Cl)BCCl + hydrogen chloride, Cl	-112.8
CC(=O)CBCCl + methane, C = ethane, CC + O=CCBCCl	41.4
CC(=O)CBc1cccs1 + hydroxylamine, NO = CC(CBc1cccs1)=NO + water, O	-37.1
CC(=O)CBc1cccs1 + chlorine, ClCl = CC(=O)CBc1sccc1Cl + hydrogen chloride, Cl	-114.9
CC(=O)CCBOC(C)=O + hydroxylamine, NO = CC(=O)OBCCC(C)=NO + water, O	-46.5
CC(=O)CCBOC(C)=O + methane, C = acetaldehyde, CC=O + CCCBOC(C)=O	37.7
CC(=O)NBCCF + chlorine, ClCl = O=C(CCl)NBCCF + hydrogen chloride, Cl	-95.1
CC(=O)NBCNC(C)=O + water, O = CC(=O)NBCN + acetic acid, CC(=O)O	19.8
CC(=O)NBCNC(C)=O + methane, C = ethane, CC + CC(=O)NBCNC=O	33.6